## Computed bonds broken and formed (gas phase, 298.15 K, bond dissociation enthalpies in kJ/mol, ±1.8 kJ/mol)

CC(CS)CCl + water, O -> OCCl + CCCS: ΔH 56.7 kJ/mol
  broken: C-C in CC(CS)CCl 364.4, O-H in water, O 496.4
  formed: C-O in OCCl 395.7, C-H in CCCS 408.4